A relaxed molecule, calculated positions (pm). Atoms in the order of the SMILES, hydrogens last

**O=CN(CCCO)COC(F)(F)F**

{"atoms": ["O", "C", "N", "C", "C", "C", "O", "C", "O", "C", "F", "F", "F", "H", "H", "H", "H", "H", "H", "H", "H", "H", "H"],
 "positions": [[-69.4, -75.0, 235.7], [-123.8, -27.3, 138.2], [-67.7, 65.5, 55.8], [66.7, 116.4, 82.9], [177.7, 40.7, 11.1], [186.4, -105.8, 51.2], [209.5, -122.4, 189.5], [-137.9, 110.1, -59.2], [-85.8, 55.7, -182.2], [-143.6, -57.5, -225.1], [-137.8, -156.1, -134.6], [-81.6, -97.2, -334.4], [-273.1, -40.2, -253.6], [-225.9, -54.7, 108.9], [81.4, 110.6, 190.5], [67.6, 221.5, 54.0], [272.0, 89.4, 36.5], [164.4, 48.0, -97.0], [270.2, -152.0, -0.8], [95.8, -159.0, 20.3], [124.2, -113.7, 233.5], [-243.5, 85.5, -50.2], [-125.8, 217.3, -71.5]]}

Angles: O1–C2–N3 125°, C2–N3–C4 120°, C2–N3–C8 120°, C4–N3–C8 120°, N3–C4–C5 114°, C4–C5–C6 113°, C5–C6–O7 112°, N3–C8–O9 113°, C8–O9–C10 116°, O9–C10–F11 113°, O9–C10–F12 108°, O9–C10–F13 112°, F11–C10–F12 109°, F11–C10–F13 106°, F12–C10–F13 109°